## Bonds broken and formed (computed, isolated molecules, 298.15 K, bond dissociation enthalpies in kcal/mol, ±0.5 kcal/mol)

COc1nccc(S)n1 + hydrogen, [H][H] → methane, C + Oc1nccc(S)n1
Broken: C-O in COc1nccc(S)n1 80.3, H-H in hydrogen, [H][H] 104.1
Formed: C-H in methane, C 104.7, O-H in Oc1nccc(S)n1 103.6
ΔH = 184.4 - 208.3 = -23.9 kcal/mol